Computed reaction thermochemistry (gas phase, 298.15 K, ±0.6 to 1.1 kcal/mol):

reaction: ΔH (kcal/mol), ΔG (kcal/mol)
- ONc1ccccc1O + chlorine (ClCl) → ONc1ccc(Cl)cc1O + hydrogen chloride (Cl): -29.0, -28.6
- ONc1ccccc1O + nitric acid (O[N+](=O)[O-]) → O=[N+]([O-])c1cccc(NO)c1O + water (O): -34.3, -32.2
- ONc1ccccc1O + nitric acid (O[N+](=O)[O-]) → O=[N+]([O-])c1cccc(O)c1NO + water (O): -29.0, -26.8
- ONc1ccccc1O + chlorine (ClCl) → ONc1c(O)cccc1Cl + hydrogen chloride (Cl): -29.4, -28.3
- ONc1cccs1 + chlorine (ClCl) → ONc1cc(Cl)cs1 + hydrogen chloride (Cl): -27.8, -27.3
- ONc1cccs1 + chlorine (ClCl) → ONc1sccc1Cl + hydrogen chloride (Cl): -28.5, -28.0
- ONc1cccs1 + nitric acid (O[N+](=O)[O-]) → O=[N+]([O-])c1ccsc1NO + water (O): -33.2, -31.1
- ONc1cccs1 + nitric acid (O[N+](=O)[O-]) → O=[N+]([O-])c1ccc(NO)s1 + water (O): -28.2, -26.7
- ONc1ccnc2n[nH]nc12 + chlorine (ClCl) → ONc1c(Cl)cnc2n[nH]nc12 + hydrogen chloride (Cl): -26.4, -26.1
- ONc1ccnc2n[nH]nc12 + chlorine (ClCl) → ONc1cc(Cl)nc2n[nH]nc12 + hydrogen chloride (Cl): -30.9, -30.4
- ONc1ccnc2n[nH]nc12 + nitric acid (O[N+](=O)[O-]) → O=[N+]([O-])c1cnc2n[nH]nc2c1NO + water (O): -28.1, -26.7
- ONc1ccnc2n[nH]nc12 + nitric acid (O[N+](=O)[O-]) → O=[N+]([O-])c1cc(NO)c2n[nH]nc2n1 + water (O): -27.9, -26.5
- ONc1ccns1 + chlorine (ClCl) → ONc1cc(Cl)ns1 + hydrogen chloride (Cl): -29.4, -28.9
- ONc1ccns1 + nitric acid (O[N+](=O)[O-]) → O=[N+]([O-])c1cnsc1NO + water (O): -30.9, -29.1
- ONc1ccns1 + chlorine (ClCl) → ONc1sncc1Cl + hydrogen chloride (Cl): -27.3, -26.8
- ONc1ccns1 + nitric acid (O[N+](=O)[O-]) → O=[N+]([O-])c1cc(NO)sn1 + water (O): -26.9, -25.6
- ONc1cn[nH]c1S + chlorine (ClCl) → ONc1c(Cl)n[nH]c1S + hydrogen chloride (Cl): -27.5, -27.1
- ONc1cn[nH]c1S + nitric acid (O[N+](=O)[O-]) → O=[N+]([O-])c1n[nH]c(S)c1NO + water (O): -27.1, -25.4
- ONc1cn[nH]n1 + chlorine (ClCl) → ONc1n[nH]nc1Cl + hydrogen chloride (Cl): -25.6, -25.0
- ONc1cn[nH]n1 + nitric acid (O[N+](=O)[O-]) → O=[N+]([O-])c1n[nH]nc1NO + water (O): -24.4, -22.6
- ONc1cnccn1 + nitric acid (O[N+](=O)[O-]) → O=[N+]([O-])c1cncc(NO)n1 + water (O): -26.7, -25.4
- ONc1cnccn1 + nitric acid (O[N+](=O)[O-]) → O=[N+]([O-])c1cnc(NO)cn1 + water (O): -27.5, -26.2
- ONc1cnccn1 + chlorine (ClCl) → ONc1cncc(Cl)n1 + hydrogen chloride (Cl): -29.9, -29.5
- ONc1cnccn1 + chlorine (ClCl) → ONc1nccnc1Cl + hydrogen chloride (Cl): -29.9, -29.2
- ONc1cncnc1 + chlorine (ClCl) → ONc1cnc(Cl)nc1 + hydrogen chloride (Cl): -29.3, -28.8
- ONc1cncnc1 + nitric acid (O[N+](=O)[O-]) → O=[N+]([O-])c1ncncc1NO + water (O): -28.0, -26.1
- ONc1cncnc1 + nitric acid (O[N+](=O)[O-]) → O=[N+]([O-])c1ncc(NO)cn1 + water (O): -24.9, -23.6
- ONc1cncnc1 + chlorine (ClCl) → ONc1cncnc1Cl + hydrogen chloride (Cl): -31.9, -31.1
- ONc1cncnn1 + nitric acid (O[N+](=O)[O-]) → O=[N+]([O-])c1ncc(NO)nn1 + water (O): -21.8, -20.6
- ONc1cncnn1 + chlorine (ClCl) → ONc1nncnc1Cl + hydrogen chloride (Cl): -29.7, -28.9
- ONc1cncnn1 + nitric acid (O[N+](=O)[O-]) → O=[N+]([O-])c1ncnnc1NO + water (O): -24.1, -22.5
- ONc1cncnn1 + chlorine (ClCl) → ONc1cnc(Cl)nn1 + hydrogen chloride (Cl): -27.8, -27.3
- ONc1cncs1 + nitric acid (O[N+](=O)[O-]) → O=[N+]([O-])c1ncsc1NO + water (O): -30.6, -28.6
- ONc1cncs1 + chlorine (ClCl) → ONc1scnc1Cl + hydrogen chloride (Cl): -28.7, -28.1
- ONc1cncs1 + nitric acid (O[N+](=O)[O-]) → O=[N+]([O-])c1ncc(NO)s1 + water (O): -24.6, -23.3
- ONc1cncs1 + chlorine (ClCl) → ONc1cnc(Cl)s1 + hydrogen chloride (Cl): -27.0, -26.5
- ONc1cnnc2c1CCC1(C(F)F)CCCSC21 + chlorine (ClCl) → ONc1cnnc2c1CCC1(C(F)F)CCCSC21Cl + hydrogen chloride (Cl): -25.2, -23.9
- ONc1cnnc2c1CCC1(C(F)F)CCCSC21 + methane (C) → CC12CCCSC1c1nncc(NO)c1CC2 + FCF: 8.2, 6.3
- ONc1cnnc2c1CCC1(C(F)F)CCCSC21 + nitric acid (O[N+](=O)[O-]) → O=[N+]([O-])c1nnc2c(c1NO)CCC1(C(F)F)CCCSC21 + water (O): -23.1, -21.2
- ONc1cnnc2c1CCC1(C(F)F)CCCSC21 + chlorine (ClCl) → ONc1c(Cl)nnc2c1CCC1(C(F)F)CCCSC21 + hydrogen chloride (Cl): -28.2, -27.4
- ONc1cnon1 + chlorine (ClCl) → ONc1nonc1Cl + hydrogen chloride (Cl): -24.1, -23.4
- ONc1cnon1 + nitric acid (O[N+](=O)[O-]) → O=[N+]([O-])c1nonc1NO + water (O): -18.8, -17.2